**Isomers, calculated (isolated molecules, 298.15 K)**

C9H16O (±1.9 kJ/mol):

isomer: enthalpy above the lowest of these (kJ/mol)
- CO[C@H]1C[C@@H]2CCC[C@@H]2C1: 0.0
- CC/C(=C/COC)C1CC1: 164.3

C11H15BN2O4 (±1.2 kJ/mol):

- CCc1cccc(NC(=O)C/C=N\OB(O)O)c1: 0.0
- CCc1cccc(NC(=O)C/C=N/OB(O)O)c1: 10.6

C16H12N2O4S (±1.4 kJ/mol):

- O=S(=O)(c1ccc2ccncc2c1)c1c(/C=N/O)oc2c1CC2: 0.0
- O=S(=O)(c1ccc2ccncc2c1)c1c(/C=N\O)oc2c1CC2: 9.1

C10H9FN2O2S (±3 kJ/mol):

- CS(=O)(=O)c1cc(-c2ccc(F)cc2)n[nH]1: 0.0
- CS(=O)(=O)c1cc(-c2ccc(F)cc2)[nH]n1: 4.5
- C=C(NO)c1c(F)cc(SC)c2ocnc12: 144.6

C7H11N (±1.5 kJ/mol):

- C=C(C)/C=C/C=C/N: 0.0
- C=CC/C=C/C=C/N: 33.9
- N/C=C/C=C/C1CC1: 58.9
- C=C/C=N/C1CCC1: 61.3

C10H20N2O (±1 kJ/mol):

- CC[C@H]1CCO[C@@H]2[C@H](CN)CN[C@H]12: 0.0
- CC[C@H]1CCO[C@H]2[C@H](CN)CN[C@H]12: 1.9
- CC[C@H]1CCO[C@H]2[C@@H](CN)CN[C@H]12: 5.7
- CC[C@H]1CCO[C@@H]2[C@H](CN)CN[C@@H]12: 17.2

C12H16BFO2 (±1.1 kJ/mol):

- OB(O)[C@@H]1CC[C@@H](c2ccc(F)cc2)CC1: 0.0
- OB(O)[C@@H]1CC[C@H](c2ccc(F)cc2)CC1: 1.0

C10H11NO4 (±1 kJ/mol):

- CC(=O)NCC(=O)/C=C(\O)c1ccco1: 0.0
- CC(=O)NCC(=O)/C=C(/O)c1ccco1: 43.1